**Bond dissociation enthalpies (calculated, gas phase, 298.15 K, some bonds left out, machine-learned potential, ±0.5 kcal/mol)**

CC(C)C=COS(C)(=O)=O

| bond | radicals formed | bond dissociation enthalpy (kcal/mol) |
| --- | --- | --- |
| C-H | CC(C)C=[C]OS(C)(=O)=O + [H] | 112.6 |
| C-H | CC(C)[C]=COS(C)(=O)=O + [H] | 111.4 |
| C-H | [CH2]S(=O)(=O)OC=CC(C)C + [H] | 104.9 |
| C-C | C[CH]C + [CH]=COS(C)(=O)=O | 103.3 |
| C-H | [CH2]C(C)C=COS(C)(=O)=O + [H] | 102.2 |
| C-O | [CH]=CC(C)C + CS([O])(=O)=O | 99.3 |
| C-H | C[C](C)C=COS(C)(=O)=O + [H] | 83.3 |
| C-S | CC(C)C=CO[S](=O)=O + [CH3] | 78.5 |
| C-C | [CH3] + C[CH]C=COS(C)(=O)=O | 74.7 |
| O-S | CC(C)C=C[O] + C[S](=O)=O | 55.0 |

CN(C)CC(=O)Nc1ccccc1

| bond | radicals formed | bond dissociation enthalpy (kcal/mol) |
| --- | --- | --- |
| C-N | CN(C)CC([NH])=O + [c]1ccccc1 | 114.6 |
| C-H | CN(C)CC(=O)Nc1cc[c]cc1 + [H] | 113.4 |
| C-H | CN(C)CC(=O)Nc1[c]cccc1 + [H] | 113.1 |
| C-H | CN(C)CC(=O)Nc1c[c]ccc1 + [H] | 112.5 |
| N-H | CN(C)CC(=O)[N]c1ccccc1 + [H] | 102.1 |
| C-H | [CH2]N(C)CC(=O)Nc1ccccc1 + [H] | 94.0 |
| C-H | CN(C)[CH]C(=O)Nc1ccccc1 + [H] | 89.9 |
| C-N | CN(C)C[C]=O + [NH]c1ccccc1 | 85.7 |
| C-C | [CH2]N(C)C + O=[C]Nc1ccccc1 | 82.0 |
| C-N | C[N]C + [CH2]C(=O)Nc1ccccc1 | 78.6 |
| C-N | [CH3] + C[N]CC(=O)Nc1ccccc1 | 78.3 |

CS(=O)(=O)C1CCCC([N+](=O)[O-])N1

| bond | radicals formed | bond dissociation enthalpy (kcal/mol) |
| --- | --- | --- |
| C-H | [CH2]S(=O)(=O)C1CCCC([N+](=O)[O-])N1 + [H] | 104.8 |
| C-H | CS(=O)(=O)C1[CH]CCC([N+](=O)[O-])N1 + [H] | 100.8 |
| C-H | CS(=O)(=O)C1C[CH]CC([N+](=O)[O-])N1 + [H] | 99.5 |
| N-H | CS(=O)(=O)C1CCCC([N+](=O)[O-])[N]1 + [H] | 98.0 |
| C-H | CS(=O)(=O)C1CC[CH]C([N+](=O)[O-])N1 + [H] | 97.5 |
| C-H | CS(=O)(=O)[C]1CCCC([N+](=O)[O-])N1 + [H] | 89.3 |
| C-S | [CH3] + O=[N+]([O-])C1CCCC([S](=O)=O)N1 | 67.2 |
| C-S | C[S](=O)=O + O=[N+]([O-])C1CCC[CH]N1 | 63.3 |
| C-N | CS(=O)(=O)C1CCC[CH]N1 + O=[N+][O-] | 55.1 |

COC(=O)CBc1ccc(C(F)(F)F)cc1

| bond | radicals formed | bond dissociation enthalpy (kcal/mol) |
| --- | --- | --- |
| C-B | [BH]CC(=O)OC + FC(F)(F)c1cc[c]cc1 | 119.3 |
| C-F | COC(=O)CBc1ccc([C](F)F)cc1 + [F] | 116.8 |
| C-H | COC(=O)CBc1c[c]c(C(F)(F)F)cc1 + [H] | 114.0 |
| C-H | COC(=O)CBc1[c]cc(C(F)(F)F)cc1 + [H] | 113.3 |
| C-C | COC(=O)CBc1cc[c]cc1 + F[C](F)F | 109.2 |
| B-H | COC(=O)C[B]c1ccc(C(F)(F)F)cc1 + [H] | 104.6 |
| C-B | [CH2]C(=O)OC + [BH]c1ccc(C(F)(F)F)cc1 | 101.3 |
| C-O | C[O] + O=[C]CBc1ccc(C(F)(F)F)cc1 | 100.2 |
| C-H | [CH2]OC(=O)CBc1ccc(C(F)(F)F)cc1 + [H] | 99.4 |
| C-H | COC(=O)[CH]Bc1ccc(C(F)(F)F)cc1 + [H] | 92.9 |
| C-O | [CH3] + [O]C(=O)CBc1ccc(C(F)(F)F)cc1 | 87.3 |
| C-C | CO[C]=O + [CH2]Bc1ccc(C(F)(F)F)cc1 | 86.4 |

COC(=O)C1CC1C=CNC(C)=O

| bond | radicals formed | bond dissociation enthalpy (kcal/mol) |
| --- | --- | --- |
| C-C | COC(=O)C1[CH]C1 + [CH]=CNC(C)=O | 113.2 |
| C-N | [CH]=CC1CC1C(=O)OC + CC([NH])=O | 111.4 |
| C-H | COC(=O)C1CC1C=[C]NC(C)=O + [H] | 111.0 |
| C-H | COC(=O)C1[CH]C1C=CNC(C)=O + [H] | 109.9 |
| C-H | COC(=O)C1CC1[C]=CNC(C)=O + [H] | 109.7 |
| C-C | CO[C]=O + CC(=O)NC=CC1[CH]C1 | 105.4 |
| C-H | COC(=O)[C]1CC1C=CNC(C)=O + [H] | 104.8 |
| C-O | C[O] + CC(=O)NC=CC1CC1[C]=O | 101.9 |
| C-H | [CH2]OC(=O)C1CC1C=CNC(C)=O + [H] | 100.5 |
| C-H | [CH2]C(=O)NC=CC1CC1C(=O)OC + [H] | 99.2 |
| C-H | COC(=O)C1C[C]1C=CNC(C)=O + [H] | 92.7 |
| N-H | COC(=O)C1CC1C=C[N]C(C)=O + [H] | 92.7 |
| C-C | COC(=O)C1CC1C=CN[C]=O + [CH3] | 90.2 |
| C-O | [CH3] + CC(=O)NC=CC1CC1C([O])=O | 88.9 |
| C-N | COC(=O)C1CC1C=C[NH] + C[C]=O | 80.7 |

C=CC1CCCC(C(C)C)C1

| bond | radicals formed | bond dissociation enthalpy (kcal/mol) |
| --- | --- | --- |
| C-H | [CH]=CC1CCCC(C(C)C)C1 + [H] | 111.0 |
| C-H | C=[C]C1CCCC(C(C)C)C1 + [H] | 107.8 |
| C-H | [CH2]C(C)C1CCCC(C=C)C1 + [H] | 101.3 |
| C-C | [CH]=C + CC(C)C1C[CH]CCC1 | 99.8 |
| C-H | C=CC1[CH]CCC(C(C)C)C1 + [H] | 99.4 |
| C-H | C=CC1[CH]C(C(C)C)CCC1 + [H] | 99.0 |
| C-H | C=CC1CC[CH]C(C(C)C)C1 + [H] | 98.8 |
| C-H | C=CC1C[CH]CC(C(C)C)C1 + [H] | 98.7 |
| C-H | C=CC1CCC[C](C(C)C)C1 + [H] | 96.8 |
| C-H | C=CC1CCCC([C](C)C)C1 + [H] | 96.3 |
| C-C | C=CC1CCCC([CH]C)C1 + [CH3] | 86.9 |
| C-C | C=CC1C[CH]CCC1 + C[CH]C | 85.4 |
| C-H | C=C[C]1CCCC(C(C)C)C1 + [H] | 83.5 |

O=C(O)CCCC(F)Cl

| bond | radicals formed | bond dissociation enthalpy (kcal/mol) |
| --- | --- | --- |
| C-F | O=C(O)CCC[CH]Cl + [F] | 111.8 |
| O-H | [O]C(=O)CCCC(F)Cl + [H] | 110.4 |
| C-O | O=[C]CCCC(F)Cl + [OH] | 110.0 |
| C-H | O=C(O)CC[CH]C(F)Cl + [H] | 99.6 |
| C-H | O=C(O)C[CH]CC(F)Cl + [H] | 99.6 |
| C-H | O=C(O)CCC[C](F)Cl + [H] | 98.2 |
| C-H | O=C(O)[CH]CCC(F)Cl + [H] | 94.8 |
| C-C | O=[C]O + [CH2]CCC(F)Cl | 93.2 |
| C-C | [CH2]CCC(=O)O + F[CH]Cl | 92.7 |
| C-C | [CH2]CC(=O)O + [CH2]C(F)Cl | 90.9 |
| C-C | [CH2]C(=O)O + [CH2]CC(F)Cl | 86.5 |
| C-Cl | O=C(O)CCC[CH]F + [Cl] | 86.0 |

COC(NO)c1ncon1

| bond | radicals formed | bond dissociation enthalpy (kcal/mol) |
| --- | --- | --- |
| C-H | COC(NO)c1n[c]on1 + [H] | 119.3 |
| C-C | CO[CH]NO + [c]1ncon1 | 104.4 |
| C-H | [CH2]OC(NO)c1ncon1 + [H] | 97.4 |
| C-O | [CH3] + [O]C(NO)c1ncon1 | 87.2 |
| N-H | COC([N]O)c1ncon1 + [H] | 85.6 |
| C-H | CO[C](NO)c1ncon1 + [H] | 84.6 |
| O-H | COC(N[O])c1ncon1 + [H] | 76.7 |
| C-O | C[O] + ON[CH]c1ncon1 | 72.9 |
| N-O | COC([NH])c1ncon1 + [OH] | 65.0 |
| C-N | CO[CH]c1ncon1 + [NH]O | 60.3 |